## Conformers of N[C@@H](C(=O)NC[C@@H]1CO1)C1CCC1 (calculated, gas phase, atoms numbered as in the SMILES, hydrogens last, from a machine-learned potential, ±0.1 kcal/mol)

conformer  shape                                                                                                                     energy above the lowest (kcal/mol)
1          H14-N1-C2-C3 -85°; N1-C2-C3-O4 168°; C2-C3-N5-C6 177°; C3-N5-C6-C7 -97°; N5-C6-C7-C8 28°; hydrogen bond N5-H···N1 2.12 Å  0.00
2          H14-N1-C2-C3 -163°; N1-C2-C3-O4 -168°; C2-C3-N5-C6 178°; C3-N5-C6-C7 -123°; N5-C6-C7-C8 28°                               0.29
3          H14-N1-C2-C3 158°; N1-C2-C3-O4 171°; C2-C3-N5-C6 -173°; C3-N5-C6-C7 81°; N5-C6-C7-C8 144°                                 0.68
4          H14-N1-C2-C3 153°; N1-C2-C3-O4 178°; C2-C3-N5-C6 -173°; C3-N5-C6-C7 80°; N5-C6-C7-C8 144°                                 1.71